**Vibrations (calculated, gas phase, harmonic)**

C[S@@](=O)CC(O)O, C3H8O3S

Frequencies (harmonic, cm-1): 73, 137, 199, 224, 260, 317, 340, 367, 400, 512, 615, 692, 706, 751, 885, 918, 951, 974, 1041, 1088, 1108, 1202, 1224, 1314, 1337, 1368, 1421, 1435, 1455, 1475, 1517, 3043, 3047, 3065, 3134, 3149, 3159, 3604, 3835
Zero-point energy: 74.8 kcal/mol
Entropy at 298.15 K (vibrations below 60 cm^-1 counted as 60): 370.2 J/(mol K)
Rotational constants (GHz): 4.037, 1.516, 1.400

C[S@@](=O)C[C@@H](O)Oc1ccccc1, C9H12O3S

Frequencies (harmonic, cm-1): 32, 60, 65, 80, 163, 208, 240, 251, 268, 320, 346, 355, 404, 420, 512, 540, 584, 623, 644, 696, 703, 712, 724, 767, 833, 839, 883, 908, 949, 960, 980, 985, 998, 1017, 1044, 1053, 1074, 1104, 1145, 1171, 1197, 1218, 1262, 1294, 1327, 1340, 1361, 1367, 1399, 1440, 1458, 1468, 1492, 1521, 1533, 1638, 1651, 3036, 3054, 3072, 3132, 3153, 3184, 3187, 3191, 3201, 3211, 3228, 3548
Zero-point energy: 125.5 kcal/mol
Entropy at 298.15 K (vibrations below 60 cm^-1 counted as 60): 467.2 J/(mol K)
Rotational constants (GHz): 1.751, 0.365, 0.328

C[S@@](=O)C[C@H](O)Oc1ccccc1, C9H12O3S

Frequencies (harmonic, cm-1): 38, 58, 67, 79, 166, 204, 226, 231, 248, 319, 345, 379, 395, 419, 511, 528, 591, 626, 632, 680, 703, 705, 725, 766, 838, 846, 901, 908, 946, 956, 980, 982, 998, 1017, 1036, 1050, 1084, 1103, 1130, 1170, 1196, 1211, 1260, 1280, 1327, 1335, 1361, 1363, 1388, 1436, 1455, 1475, 1491, 1511, 1533, 1639, 1652, 3043, 3052, 3065, 3134, 3150, 3159, 3183, 3191, 3204, 3211, 3226, 3602
Zero-point energy: 125.4 kcal/mol
Entropy at 298.15 K (vibrations below 60 cm^-1 counted as 60): 468.7 J/(mol K)
Rotational constants (GHz): 2.009, 0.333, 0.310

C[S@@](=O)C[C@@H](O)S, C3H8O2S2

Frequencies (harmonic, cm-1): 55, 116, 164, 213, 224, 256, 288, 347, 382, 412, 470, 617, 697, 712, 741, 877, 931, 952, 958, 1032, 1075, 1122, 1201, 1231, 1301, 1336, 1361, 1428, 1453, 1459, 1475, 2700, 2997, 3045, 3049, 3127, 3152, 3162, 3596
Zero-point energy: 71.1 kcal/mol
Entropy at 298.15 K (vibrations below 60 cm^-1 counted as 60): 389.6 J/(mol K)
Rotational constants (GHz): 3.972, 0.939, 0.815

C[S@@](=O)C[C@H](O)S, C3H8O2S2

Frequencies (harmonic, cm-1): 71, 111, 184, 214, 232, 233, 329, 334, 376, 389, 551, 631, 641, 705, 754, 852, 911, 949, 971, 991, 1074, 1110, 1205, 1243, 1288, 1331, 1344, 1431, 1454, 1475, 1494, 2715, 3044, 3049, 3102, 3121, 3150, 3160, 3627
Zero-point energy: 71.3 kcal/mol
Entropy at 298.15 K (vibrations below 60 cm^-1 counted as 60): 386.2 J/(mol K)
Rotational constants (GHz): 3.122, 1.171, 1.085

C[S@@](=O)C[C@@H](O)c1ccccc1, C9H12O2S

Frequencies (harmonic, cm-1): 30, 48, 85, 102, 184, 215, 234, 256, 299, 347, 377, 402, 410, 498, 532, 618, 626, 635, 705, 708, 725, 775, 845, 863, 876, 935, 951, 955, 992, 1008, 1018, 1023, 1049, 1070, 1093, 1124, 1172, 1189, 1194, 1227, 1239, 1287, 1335, 1342, 1360, 1371, 1429, 1454, 1474, 1480, 1487, 1535, 1635, 1655, 2976, 3043, 3045, 3116, 3151, 3160, 3160, 3183, 3193, 3206, 3218, 3651
Zero-point energy: 122.3 kcal/mol
Entropy at 298.15 K (vibrations below 60 cm^-1 counted as 60): 451.1 J/(mol K)
Rotational constants (GHz): 2.102, 0.390, 0.364